Calculated conformers (gas phase, atoms numbered as in the SMILES, hydrogens last, from a machine-learned potential, ±0.4 kJ/mol)

C=CO[C@@H](/C=C\S)C(N)=O

conformer: shape | ΔE (kJ/mol)
- 1: C1-C2-O3-C4 5°; C2-O3-C4-C5 164°; O3-C4-C5-C6 -157°; C5-C6-S7-H17 -26°; O3-C4-C8-N9 -29° | 0.0
- 2: C1-C2-O3-C4 -170°; C2-O3-C4-C5 69°; O3-C4-C5-C6 -154°; C5-C6-S7-H17 -30°; O3-C4-C8-N9 -17° | 5.4
- 3: C1-C2-O3-C4 -1°; C2-O3-C4-C5 76°; O3-C4-C5-C6 -147°; C5-C6-S7-H17 149°; O3-C4-C8-N9 -9° | 5.8
- 4: C1-C2-O3-C4 6°; C2-O3-C4-C5 163°; O3-C4-C5-C6 -150°; C5-C6-S7-H17 152°; O3-C4-C8-N9 -27° | 7.8
- 5: C1-C2-O3-C4 -7°; C2-O3-C4-C5 -60°; O3-C4-C5-C6 -59°; C5-C6-S7-H17 14°; O3-C4-C8-N9 34° | 14.4

CN(/C=C/CC#N)Cc1ccco1

- 1: C1-N2-C3-C4 9°; C3-C4-C5-C6 120°; C1-N2-C8-C9 65°; N2-C8-C9-C10 -106° | 0.0
- 2: C1-N2-C3-C4 -8°; C3-C4-C5-C6 117°; C1-N2-C8-C9 -63°; N2-C8-C9-C10 110° | 0.4
- 3: C1-N2-C3-C4 -7°; C3-C4-C5-C6 117°; C1-N2-C8-C9 -71°; N2-C8-C9-C10 -103° | 1.6
- 4: C1-N2-C3-C4 8°; C3-C4-C5-C6 120°; C1-N2-C8-C9 70°; N2-C8-C9-C10 20° | 1.6
- 5: C1-N2-C3-C4 8°; C3-C4-C5-C6 121°; C1-N2-C8-C9 66°; N2-C8-C9-C10 92° | 1.6

CC[C@@H]1CCC[C@H]1CN

- 1: C1-C2-C3-C4 -62°; C6-C7-C8-N9 -63°; C7-C8-N9-H25 -177° | 0.0
- 2: C1-C2-C3-C4 -176°; C6-C7-C8-N9 -70°; C7-C8-N9-H25 -60° | 0.4
- 3: C1-C2-C3-C4 68°; C6-C7-C8-N9 -62°; C7-C8-N9-H25 -59° | 5.1
- 4: C1-C2-C3-C4 67°; C6-C7-C8-N9 63°; C7-C8-N9-H25 -58° | 7.0
- 5: C1-C2-C3-C4 -155°; C6-C7-C8-N9 -59°; C7-C8-N9-H25 66° | 7.3

OB(O)n1nnc(O/C(CSc2cnsc2)=N/c2cnno2)n1

- 1: H24-O1-B2-O3 179°; O1-B2-O3-H25 -173°; O1-B2-N4-N5 10°; N6-C7-O8-C9 97°; C7-O8-C9-C10 -5°; hydrogen bond O3-H···N14 1.93 Å | 0.0
- 2: H24-O1-B2-O3 -180°; O1-B2-O3-H25 -180°; O1-B2-N4-N5 -179°; N6-C7-O8-C9 77°; C7-O8-C9-C10 -169° | 0.3
- 3: H24-O1-B2-O3 -180°; O1-B2-O3-H25 -171°; O1-B2-N4-N5 12°; N6-C7-O8-C9 44°; C7-O8-C9-C10 32° | 7.4
- 4: H24-O1-B2-O3 -180°; O1-B2-O3-H25 -173°; O1-B2-N4-N5 10°; N6-C7-O8-C9 41°; C7-O8-C9-C10 33° | 7.4
- 5: H24-O1-B2-O3 -180°; O1-B2-O3-H25 178°; O1-B2-N4-N5 -3°; N6-C7-O8-C9 167°; C7-O8-C9-C10 6° | 22.0

OB(O)n1nnc(O/C(CSc2cnsc2)=N\c2cnno2)n1

- 1: H24-O1-B2-O3 0°; O1-B2-O3-H25 -180°; O1-B2-N4-N5 179°; N6-C7-O8-C9 -54°; C7-O8-C9-C10 -8° | 0.0
- 2: H24-O1-B2-O3 -179°; O1-B2-O3-H25 180°; O1-B2-N4-N5 -179°; N6-C7-O8-C9 -127°; C7-O8-C9-C10 7° | 0.2
- 3: H24-O1-B2-O3 -3°; O1-B2-O3-H25 179°; O1-B2-N4-N5 177°; N6-C7-O8-C9 75°; C7-O8-C9-C10 -155° | 2.0
- 4: H24-O1-B2-O3 5°; O1-B2-O3-H25 -4°; O1-B2-N4-N5 178°; N6-C7-O8-C9 -143°; C7-O8-C9-C10 18° | 15.8
- 5: H24-O1-B2-O3 0°; O1-B2-O3-H25 0°; O1-B2-N4-N5 0°; N6-C7-O8-C9 51°; C7-O8-C9-C10 10° | 19.7

c1ccc(CO[C@@H]2CCc3c2ccc2ncccc32)nc1

- 1: C3-C4-C5-O6 57°; C4-C5-O6-C7 64°; C5-O6-C7-C8 178° | 0.0
- 2: C3-C4-C5-O6 53°; C4-C5-O6-C7 86°; C5-O6-C7-C8 62° | 0.1
- 3: C3-C4-C5-O6 -5°; C4-C5-O6-C7 179°; C5-O6-C7-C8 -72° | 0.9
- 4: C3-C4-C5-O6 3°; C4-C5-O6-C7 177°; C5-O6-C7-C8 -179° | 1.1
- 5: C3-C4-C5-O6 -42°; C4-C5-O6-C7 -68°; C5-O6-C7-C8 -71° | 2.7